# Electron affinities of radicals (computed, isolated molecules, 298.15 K, ±0.6 kcal/mol)

radical	anion	electron affinity (kcal/mol)
[NH]CC1CCN(c2ccccc2)C(=O)C1	[NH-]CC1CCN(c2ccccc2)C(=O)C1	28.3
CS(=O)(=O)[C]1CCCC(CN)N1	CS(=O)(=O)[C-]1CCCC(CN)N1	30.0
CS(=O)(=O)C1CCCC(C[NH])N1	CS(=O)(=O)C1CCCC(C[NH-])N1	31.7
CC(=O)[C]1CC(C(F)(F)F)CO1	CC(=O)[C-]1CC(C(F)(F)F)CO1	33.3
C=CC(C[NH])SC=Cc1ccc(C#N)cc1	C=CC(C[NH-])SC=Cc1ccc(C#N)cc1	41.6
NCC1[CH]C(=O)N(c2ccccc2)CC1	NCC1[CH-]C(=O)N(c2ccccc2)CC1	43.5
CS(=O)(=O)C1CCCC(CN)[N]1	CS(=O)(=O)C1CCCC(CN)[N-]1	45.4
[CH2]C(=O)NCOC(=O)Cc1ccc(F)cc1	[CH2-]C(=O)NCOC(=O)Cc1ccc(F)cc1	47.7
[CH2]S(=O)(=O)C1CCCC(CN)N1	[CH2-]S(=O)(=O)C1CCCC(CN)N1	52.4
[CH2]C(=O)Oc1ccc2cc(F)oc2c1	[CH2-]C(=O)Oc1ccc2cc(F)oc2c1	52.8
[CH2]C(=O)C1CC(C(F)(F)F)CO1	[CH2-]C(=O)C1CC(C(F)(F)F)CO1	54.7
CC(=O)NCOC(=O)[CH]c1ccc(F)cc1	CC(=O)NCOC(=O)[CH-]c1ccc(F)cc1	57.2
Fc1ccc(CC(F)[S])cc1	Fc1ccc(CC(F)[S-])cc1	62.2
CC(=O)[N]COC(=O)Cc1ccc(F)cc1	CC(=O)[N-]COC(=O)Cc1ccc(F)cc1	74.4